Conformers of CO[C@@H]1CC[C@@H]2SCC[C@H]21, calculated (gas phase, atoms numbered as in the SMILES, hydrogens last, ±0.004 eV)

{"conformer": "1", "shape": "C1-O2-C3-C4 -72°", "delta_e_ev": 0.000}
{"conformer": "2", "shape": "C1-O2-C3-C4 -170°", "delta_e_ev": 0.014}
{"conformer": "3", "shape": "C1-O2-C3-C4 72°", "delta_e_ev": 0.099}